Calculated tautomeric equilibria (isolated molecules, 298.15 K, machine-learned potential, ±2 kJ/mol)

tautomer A: tautomer B | ΔH (A to B) (kJ/mol) | ΔG (A to B) (kJ/mol) | B at equilibrium (%)
CC(=O)NC(C)(C)CC(C)C: C=C(O)NC(C)(C)CC(C)C | 111 | 113 | <1
CC(=O)NC(C)(C)CC(C)C: CC(O)=NC(C)(C)CC(C)C | 64 | 67 | <1
COC(=O)C1CCC=CC1C: COC(O)=C1CCC=CC1C | 119 | 117 | <1
O=C(C=CCCc1ccccc1)CC(F)(F)F: OC(=CC(F)(F)F)CC=CCc1ccccc1 | 45 | 47 | <1
O=C(C=CCCc1ccccc1)CC(F)(F)F: O=C(CC=CCc1ccccc1)CC(F)(F)F | 9 | 8 | 4
O=C(C=CCCc1ccccc1)CC(F)(F)F: OC(C=CCCc1ccccc1)=CC(F)(F)F | 31 | 32 | <1
O=C(C=CCCc1ccccc1)CC(F)(F)F: OC(=CC=CCc1ccccc1)CC(F)(F)F | 26 | 25 | <1
NCc1nc(-c2ccccc2)c[nH]1: NCc1ncc(-c2ccccc2)[nH]1 | 5 | 4 | 14
CC(=O)OC=C(c1ccc(C#N)cc1)C1CC1: C=C(O)OC=C(c1ccc(C#N)cc1)C1CC1 | 109 | 110 | <1
C=CC1COC([N+](=O)[O-])C1: C=CC1C=C([NH+]([O-])O)OC1 | 160 | 158 | <1
C=CC1COC([N+](=O)[O-])C1: C=CC1COC(=[N+]([O-])O)C1 | 63 | 63 | <1